Reaction thermochemistry, computed (isolated molecules, 298.15 K, ±0.5 to 1 kcal/mol):

reaction,type,heat of reaction (kcal/mol),Gibbs energy of reaction (kcal/mol)
OC(Cl)c1cccnn1 + hydrogen chloride (Cl) ⇌ OCc1cccnn1 + chlorine (ClCl),reverse of the chlorination of a saturated carbon,32.9,32.0
CC(CCCC1NCCC1(Cl)CCO)Oc1csnn1 + hydrogen chloride (Cl) ⇌ CC(CCCC1NCCC1CCO)Oc1csnn1 + chlorine (ClCl),reverse of the chlorination of a saturated carbon,28.8,28.9
CN(C)N1CCN(S(C)(=O)=O)C(Cl)C1 + hydrogen chloride (Cl) ⇌ CN(C)N1CCN(S(C)(=O)=O)CC1 + chlorine (ClCl),reverse of the chlorination of a saturated carbon,32.4,31.6
formic acid (O=CO) + 2-(2-hydroxyethyl)furan (OCCc1ccco1) ⇌ O=COCCc1ccco1 + water (O),reverse of the hydrolysis of the C(=O)-O bond,-3.3,-2.0
chloroethane (CCCl) + COCOC ⇌ COC(CCl)OC + methane (C),reverse of the exchange of groups with methane,-4.8,-2.8
OCc1cc(CCl)nc(-c2ccccc2)n1 + hydrogen chloride (Cl) ⇌ Cc1cc(CO)nc(-c2ccccc2)n1 + chlorine (ClCl),reverse of the chlorination of a saturated carbon,25.0,24.1
CN=C(C)C(N)C(=O)NCO + water (O) ⇌ CC(=O)C(N)C(=O)NCO + methylamine (CN),reverse of the imine formation with methylamine,1.1,-0.2
FC(F)(F)C1CCC(CCl)C1 + hydrogen chloride (Cl) ⇌ CC1CCC(C(F)(F)F)C1 + chlorine (ClCl),reverse of the chlorination of a saturated carbon,28.4,27.9
C=CC1(SC)CCCCC(Cl)CC1 + hydrogen chloride (Cl) ⇌ C=CC1(SC)CCCCCCC1 + chlorine (ClCl),reverse of the chlorination of a saturated carbon,32.6,32.0
CCC1CCCC1Br ⇌ CCC1C=CCC1 + hydrogen bromide (Br),reverse of the addition of hydrogen bromide to the C=C bond,17.0,6.1
O=Cc1ccc2cc([N+](=O)[O-])c(CO)cc2n1 + water (O) ⇌ O=Cc1ccc2ccc(CO)cc2n1 + nitric acid (O[N+](=O)[O-]),reverse of the nitration of the aromatic ring with nitric acid,27.4,25.3
isobutane (CC(C)C) + Cc1ccc2c(N(C)C)c[nH]c2c1 ⇌ CN(C)c1c[nH]c2cc(C(C)(C)C)ccc12 + methane (C),reverse of the exchange of groups with methane,-3.1,-0.2